Computed positions (Å), displacements from the relaxed shape (Å), forces (eV/Å, ±0.009) and work on the way back, half of force times distance (eV), a distorted molecule. Atoms in the order of the SMILES, hydrogens last

C#C[C@H]1CC[C@@H]1C(C)(C)C

atom,x (Å),y (Å),z (Å),dx (Å),dy (Å),dz (Å),Fx (eV/Å),Fy (eV/Å),Fz (eV/Å),work (eV)
C1,0.823,1.739,-3.222,0.076,-0.019,-0.093,-1.035,-1.393,11.949,0.582
C2,0.685,1.569,-1.901,0.041,-0.042,0.035,1.305,1.430,-10.112,0.180
C3,0.565,1.420,-0.497,0.081,-0.015,0.006,-1.103,1.616,0.612,0.055
C4,-0.403,2.500,0.278,-0.043,0.033,-0.010,6.508,-1.530,4.367,0.187
C5,-0.884,1.336,1.160,-0.005,0.031,0.001,2.684,-0.364,0.086,0.012
C6,-0.470,0.432,-0.047,0.021,0.093,-0.064,1.082,-2.614,4.136,0.243
C7,-0.036,-1.022,0.301,-0.030,0.058,0.004,0.747,-0.256,-1.715,0.022
C8,0.362,-1.726,-1.005,-0.014,0.011,0.023,1.181,0.499,-0.812,0.015
C9,-1.131,-1.837,0.884,0.025,0.017,-0.055,-3.238,0.751,1.974,0.088
C10,1.150,-1.050,1.173,-0.050,0.062,-0.060,0.209,-1.209,2.614,0.121
H11,0.841,1.816,-4.218,-0.004,-0.071,-0.040,0.082,0.250,-3.068,-0.052
H12,1.557,1.301,-0.018,0.097,-0.020,0.012,-0.772,0.133,-0.021,0.039
H13,-1.088,2.895,-0.274,0.058,0.020,0.070,-4.106,2.068,-3.686,0.227
H14,0.161,3.319,0.812,-0.017,0.041,0.040,-0.562,-0.748,-0.608,0.023
H15,-1.884,1.358,1.454,0.037,0.030,-0.014,-1.584,-0.117,0.475,0.034
H16,-0.202,1.148,2.084,0.048,-0.013,0.047,-1.149,0.462,-1.647,0.069
H17,-1.300,0.263,-0.616,0.026,-0.021,0.072,-1.967,0.425,-2.246,0.111
H18,0.733,-2.749,-0.854,0.034,0.018,0.014,-0.404,0.169,0.179,0.004
H19,1.209,-1.209,-1.526,0.020,-0.012,-0.011,-0.644,-0.146,0.453,0.008
H20,-0.462,-1.724,-1.709,0.010,0.026,0.005,-0.214,-0.189,-0.131,0.004
H21,-2.093,-1.793,0.273,-0.062,0.067,-0.015,1.276,-0.245,0.402,0.051
H22,-1.487,-1.392,1.889,-0.042,0.014,-0.003,0.648,-0.546,-1.251,0.016
H23,-0.902,-2.886,1.119,-0.036,0.003,-0.009,0.226,0.350,-0.424,0.002
H24,1.510,-2.052,1.403,0.017,0.094,-0.016,-0.493,-0.539,-0.191,0.028
H25,2.020,-0.657,0.771,-0.040,-0.056,-0.029,1.479,1.412,-1.004,0.055
H26,1.007,-0.648,2.186,0.030,0.006,-0.011,-0.157,0.335,-0.332,0.000

Sum of the work: 2.122 eV. Energy above the relaxed shape: 2.180 eV